Proton affinities of CCC(C)(C)S(C)=O (computed, gas phase, 298.15 K, ±1.9 kJ/mol):

ion formed: atom, proton affinity (kJ/mol)
CCC(C)(C)S(C)=[OH+]: O, 912.7